Reaction thermochemistry, calculated (isolated molecules, 298.15 K, ±3 kJ/mol):

reaction: ΔH (kJ/mol) | ΔG (kJ/mol) | log10 K
COCC1C=CCCC1B(O)O + C = CC1C=CCCC1B(O)O + COC: 30 | 21 | -3.6
COCC1C=CCCC1B(O)O + ClCl = COCC1C=CCCC1(Cl)B(O)O + Cl: -143 | -142 | 24.8
COCC1C=CCCC1B(O)O + Cl = COCC1CC(Cl)CCC1B(O)O: -70 | -25 | 4.3
COCC1C=CCCC1B(O)O + ClCl = OB(O)C1CCC=CC1COCCl + Cl: -133 | -132 | 23.2
COCC1C=CCCC1N + Cl = COCC1CC(Cl)CCC1N: -68 | -22 | 3.9
COCC1C=CCCC1N + ClCl = COCC1C=CCCC1(N)Cl + Cl: -158 | -153 | 26.8
COCC1C=CCCC1N + [H][H] = COCC1CCCCC1N: -117 | -80 | 14.1
COCC1C=CCCC1N + BrBr = COCC1C(N)CCC(Br)C1Br: -121 | -70 | 12.3